Bond strengths (calculated, gas phase, 298.15 K, ±2 kJ/mol):

COC(=O)C1CCCC(C)C1C

{"bond": "C-H", "radicals_formed": "[CH2]C1CCCC(C(=O)OC)C1C + hydrogen atom ([H])", "bond_dissociation_enthalpy_kj_per_mol": 426.2}
{"bond": "C-H", "radicals_formed": "[CH2]C1C(C)CCCC1C(=O)OC + hydrogen atom ([H])", "bond_dissociation_enthalpy_kj_per_mol": 423.8}
{"bond": "C-O", "radicals_formed": "methoxy radical (C[O]) + CC1CCCC([C]=O)C1C", "bond_dissociation_enthalpy_kj_per_mol": 421.0}
{"bond": "C-H", "radicals_formed": "COC(=O)C1[CH]CCC(C)C1C + hydrogen atom ([H])", "bond_dissociation_enthalpy_kj_per_mol": 418.9}
{"bond": "C-H", "radicals_formed": "COC(=O)C1CC[CH]C(C)C1C + hydrogen atom ([H])", "bond_dissociation_enthalpy_kj_per_mol": 415.8}
{"bond": "C-H", "radicals_formed": "[CH2]OC(=O)C1CCCC(C)C1C + hydrogen atom ([H])", "bond_dissociation_enthalpy_kj_per_mol": 415.2}
{"bond": "C-H", "radicals_formed": "COC(=O)C1C[CH]CC(C)C1C + hydrogen atom ([H])", "bond_dissociation_enthalpy_kj_per_mol": 414.7}
{"bond": "C-H", "radicals_formed": "COC(=O)C1CCCC(C)[C]1C + hydrogen atom ([H])", "bond_dissociation_enthalpy_kj_per_mol": 413.0}
{"bond": "C-H", "radicals_formed": "COC(=O)C1CCC[C](C)C1C + hydrogen atom ([H])", "bond_dissociation_enthalpy_kj_per_mol": 408.3}
{"bond": "C-C", "radicals_formed": "CO[C]=O + CC1[CH]CCCC1C", "bond_dissociation_enthalpy_kj_per_mol": 388.5}
{"bond": "C-H", "radicals_formed": "COC(=O)[C]1CCCC(C)C1C + hydrogen atom ([H])", "bond_dissociation_enthalpy_kj_per_mol": 387.3}
{"bond": "C-C", "radicals_formed": "COC(=O)C1[CH]C(C)CCC1 + methyl radical ([CH3])", "bond_dissociation_enthalpy_kj_per_mol": 372.7}
{"bond": "C-C", "radicals_formed": "COC(=O)C1CCC[CH]C1C + methyl radical ([CH3])", "bond_dissociation_enthalpy_kj_per_mol": 369.8}
{"bond": "C-O", "radicals_formed": "methyl radical ([CH3]) + CC1CCCC(C([O])=O)C1C", "bond_dissociation_enthalpy_kj_per_mol": 364.7}

CSCCCCC(C)(C)C

{"bond": "C-H", "radicals_formed": "[CH2]C(C)(C)CCCCSC + hydrogen atom ([H])", "bond_dissociation_enthalpy_kj_per_mol": 426.9}
{"bond": "C-H", "radicals_formed": "CSCCC[CH]C(C)(C)C + hydrogen atom ([H])", "bond_dissociation_enthalpy_kj_per_mol": 415.3}
{"bond": "C-H", "radicals_formed": "CSCC[CH]CC(C)(C)C + hydrogen atom ([H])", "bond_dissociation_enthalpy_kj_per_mol": 411.2}
{"bond": "C-H", "radicals_formed": "CSC[CH]CCC(C)(C)C + hydrogen atom ([H])", "bond_dissociation_enthalpy_kj_per_mol": 409.2}
{"bond": "C-H", "radicals_formed": "[CH2]SCCCCC(C)(C)C + hydrogen atom ([H])", "bond_dissociation_enthalpy_kj_per_mol": 390.0}
{"bond": "C-H", "radicals_formed": "CS[CH]CCCC(C)(C)C + hydrogen atom ([H])", "bond_dissociation_enthalpy_kj_per_mol": 387.7}
{"bond": "C-C", "radicals_formed": "[CH2]CCSC + [CH2]C(C)(C)C", "bond_dissociation_enthalpy_kj_per_mol": 371.1}
{"bond": "C-C", "radicals_formed": "[CH2]CSC + [CH2]CC(C)(C)C", "bond_dissociation_enthalpy_kj_per_mol": 365.7}
{"bond": "C-C", "radicals_formed": "CSCCCC[C](C)C + methyl radical ([CH3])", "bond_dissociation_enthalpy_kj_per_mol": 363.5}
{"bond": "C-C", "radicals_formed": "[CH2]CCCSC + tert-butyl radical (C[C](C)C)", "bond_dissociation_enthalpy_kj_per_mol": 359.1}
{"bond": "C-C", "radicals_formed": "[CH2]SC + [CH2]CCC(C)(C)C", "bond_dissociation_enthalpy_kj_per_mol": 341.1}
{"bond": "C-S", "radicals_formed": "methyl radical ([CH3]) + CC(C)(C)CCCC[S]", "bond_dissociation_enthalpy_kj_per_mol": 305.3}
{"bond": "C-S", "radicals_formed": "C[S] + [CH2]CCCC(C)(C)C", "bond_dissociation_enthalpy_kj_per_mol": 304.3}